Electron affinities of radicals (computed, gas phase, 298.15 K, from a machine-learned potential, ±0.02 eV):

radical: anion | electron affinity (eV)
- C#CCNC(=O)N[CH]S(C)(=O)=O: C#CCNC(=O)N[CH-]S(C)(=O)=O | 2.367
- C#CCNC(=O)NCS([CH2])(=O)=O: C#CCNC(=O)NCS([CH2-])(=O)=O | 2.765
- C#CCNC(=O)NC[S]: C#CCNC(=O)NC[S-] | 2.809
- C#CCNC(=O)[N]CS: C#CCNC(=O)[N-]CS | 2.896
- C#CC[N]C(=O)NCS: C#CC[N-]C(=O)NCS | 2.971
- C#CC[N]C(=O)NC[N+](=O)[O-]: C#CC[N-]C(=O)NC[N+](=O)[O-] | 3.275
- C#CC[N]C(=O)NCS(C)(=O)=O: C#CC[N-]C(=O)NCS(C)(=O)=O | 3.380
- [C]#CCNC(=O)NCS: [C-]#CCNC(=O)NCS | 3.448
- C#CCNC(=O)[N]C[N+](=O)[O-]: C#CCNC(=O)[N-]C[N+](=O)[O-] | 3.458
- C#CCNC(=O)[N]CS(C)(=O)=O: C#CCNC(=O)[N-]CS(C)(=O)=O | 3.472
- [C]#CCNC(=O)NCS(C)(=O)=O: [C-]#CCNC(=O)NCS(C)(=O)=O | 3.854
- [C]#CCNC(=O)NC[N+](=O)[O-]: [C-]#CCNC(=O)NC[N+](=O)[O-] | 3.887